Calculated bonds broken and formed (isolated molecules, 298.15 K, bond dissociation enthalpies in kcal/mol, ±0.6 kcal/mol)

NC(=O)c1ccccc1C(N)=O + OO -> NC(=O)O + NC(=O)c1ccccc1O: ΔH -78.1 kcal/mol
  broken: C-C in NC(=O)c1ccccc1C(N)=O 97.4, O-O in OO 50.1
  formed: C-O in NC(=O)O 109.2, C-O in NC(=O)c1ccccc1O 116.4